Enthalpies of homolysis, calculated (isolated molecules, 298.15 K, machine-learned potential, ±0.02 eV)

CC(O)(O)c1ccncc1:

{"bond": "C-H", "radicals_formed": "CC(O)(O)c1[c]cncc1 + [H]", "enthalpy_of_homolysis_ev": 4.933}
{"bond": "O-H", "radicals_formed": "CC([O])(O)c1ccncc1 + [H]", "enthalpy_of_homolysis_ev": 4.671}
{"bond": "C-H", "radicals_formed": "CC(O)(O)c1c[c]ncc1 + [H]", "enthalpy_of_homolysis_ev": 4.659}
{"bond": "C-H", "radicals_formed": "[CH2]C(O)(O)c1ccncc1 + [H]", "enthalpy_of_homolysis_ev": 4.482}
{"bond": "C-C", "radicals_formed": "C[C](O)O + [c]1ccncc1", "enthalpy_of_homolysis_ev": 4.332}
{"bond": "C-O", "radicals_formed": "C[C](O)c1ccncc1 + [OH]", "enthalpy_of_homolysis_ev": 3.819}
{"bond": "C-C", "radicals_formed": "[CH3] + O[C](O)c1ccncc1", "enthalpy_of_homolysis_ev": 3.386}

CN(C)CC(=O)c1cccc(N(C)C)c1:

{"bond": "C-H", "radicals_formed": "CN(C)CC(=O)c1[c]ccc(N(C)C)c1 + [H]", "enthalpy_of_homolysis_ev": 4.896}
{"bond": "C-H", "radicals_formed": "CN(C)CC(=O)c1c[c]cc(N(C)C)c1 + [H]", "enthalpy_of_homolysis_ev": 4.869}
{"bond": "C-H", "radicals_formed": "CN(C)CC(=O)c1cc[c]c(N(C)C)c1 + [H]", "enthalpy_of_homolysis_ev": 4.819}
{"bond": "C-H", "radicals_formed": "CN(C)CC(=O)c1[c]c(N(C)C)ccc1 + [H]", "enthalpy_of_homolysis_ev": 4.752}
{"bond": "C-C", "radicals_formed": "CN(C)C[C]=O + CN(C)c1c[c]ccc1", "enthalpy_of_homolysis_ev": 4.168}
{"bond": "C-N", "radicals_formed": "CN(C)CC(=O)c1c[c]ccc1 + C[N]C", "enthalpy_of_homolysis_ev": 4.112}
{"bond": "C-H", "radicals_formed": "[CH2]N(C)CC(=O)c1cccc(N(C)C)c1 + [H]", "enthalpy_of_homolysis_ev": 4.011}
{"bond": "C-H", "radicals_formed": "[CH2]N(C)c1cccc(C(=O)CN(C)C)c1 + [H]", "enthalpy_of_homolysis_ev": 3.905}
{"bond": "C-N", "radicals_formed": "[CH3] + C[N]CC(=O)c1cccc(N(C)C)c1", "enthalpy_of_homolysis_ev": 3.408}
{"bond": "C-H", "radicals_formed": "CN(C)[CH]C(=O)c1cccc(N(C)C)c1 + [H]", "enthalpy_of_homolysis_ev": 3.346}
{"bond": "C-C", "radicals_formed": "[CH2]N(C)C + CN(C)c1cccc([C]=O)c1", "enthalpy_of_homolysis_ev": 3.222}
{"bond": "C-N", "radicals_formed": "C[N]C + [CH2]C(=O)c1cccc(N(C)C)c1", "enthalpy_of_homolysis_ev": 3.138}
{"bond": "C-N", "radicals_formed": "C[N]c1cccc(C(=O)CN(C)C)c1 + [CH3]", "enthalpy_of_homolysis_ev": 3.042}

CC(=O)Oc1ccc([N+](=O)[O-])c(N(C)C)c1:

{"bond": "C-H", "radicals_formed": "CC(=O)Oc1[c]cc([N+](=O)[O-])c(N(C)C)c1 + [H]", "enthalpy_of_homolysis_ev": 4.992}
{"bond": "C-H", "radicals_formed": "CC(=O)Oc1c[c]c([N+](=O)[O-])c(N(C)C)c1 + [H]", "enthalpy_of_homolysis_ev": 4.981}
{"bond": "C-H", "radicals_formed": "CC(=O)Oc1[c]c(N(C)C)c([N+](=O)[O-])cc1 + [H]", "enthalpy_of_homolysis_ev": 4.864}
{"bond": "C-O", "radicals_formed": "CC([O])=O + CN(C)c1c[c]ccc1[N+](=O)[O-]", "enthalpy_of_homolysis_ev": 4.324}
{"bond": "C-H", "radicals_formed": "[CH2]C(=O)Oc1ccc([N+](=O)[O-])c(N(C)C)c1 + [H]", "enthalpy_of_homolysis_ev": 4.274}
{"bond": "C-C", "radicals_formed": "[CH3] + CN(C)c1cc(O[C]=O)ccc1[N+](=O)[O-]", "enthalpy_of_homolysis_ev": 4.132}
{"bond": "C-N", "radicals_formed": "CC(=O)Oc1c[c]c([N+](=O)[O-])cc1 + C[N]C", "enthalpy_of_homolysis_ev": 4.027}
{"bond": "C-H", "radicals_formed": "[CH2]N(C)c1cc(OC(C)=O)ccc1[N+](=O)[O-] + [H]", "enthalpy_of_homolysis_ev": 3.928}
{"bond": "C-O", "radicals_formed": "C[C]=O + CN(C)c1cc([O])ccc1[N+](=O)[O-]", "enthalpy_of_homolysis_ev": 3.351}
{"bond": "C-N", "radicals_formed": "C[N]c1cc(OC(C)=O)ccc1[N+](=O)[O-] + [CH3]", "enthalpy_of_homolysis_ev": 3.110}
{"bond": "C-N", "radicals_formed": "CC(=O)Oc1cc[c]c(N(C)C)c1 + O=[N+][O-]", "enthalpy_of_homolysis_ev": 2.928}

COC(=O)C1CCCCC1C#N:

{"bond": "C-C", "radicals_formed": "COC(=O)C1[CH]CCCC1 + [C]#N", "enthalpy_of_homolysis_ev": 5.216}
{"bond": "C-O", "radicals_formed": "C[O] + N#CC1CCCCC1[C]=O", "enthalpy_of_homolysis_ev": 4.363}
{"bond": "C-H", "radicals_formed": "COC(=O)C1CCC[CH]C1C#N + [H]", "enthalpy_of_homolysis_ev": 4.345}
{"bond": "C-H", "radicals_formed": "COC(=O)C1[CH]CCCC1C#N + [H]", "enthalpy_of_homolysis_ev": 4.342}
{"bond": "C-H", "radicals_formed": "[CH2]OC(=O)C1CCCCC1C#N + [H]", "enthalpy_of_homolysis_ev": 4.324}
{"bond": "C-H", "radicals_formed": "COC(=O)C1CC[CH]CC1C#N + [H]", "enthalpy_of_homolysis_ev": 4.317}
{"bond": "C-H", "radicals_formed": "COC(=O)C1C[CH]CCC1C#N + [H]", "enthalpy_of_homolysis_ev": 4.312}
{"bond": "C-C", "radicals_formed": "CO[C]=O + N#CC1[CH]CCCC1", "enthalpy_of_homolysis_ev": 4.041}
{"bond": "C-H", "radicals_formed": "COC(=O)[C]1CCCCC1C#N + [H]", "enthalpy_of_homolysis_ev": 4.009}
{"bond": "C-H", "radicals_formed": "COC(=O)C1CCCC[C]1C#N + [H]", "enthalpy_of_homolysis_ev": 3.982}
{"bond": "C-O", "radicals_formed": "[CH3] + N#CC1CCCCC1C([O])=O", "enthalpy_of_homolysis_ev": 3.832}